Computed conformers (gas phase, atoms numbered as in the SMILES, hydrogens last, ±0.1 kcal/mol)

O=[N+]([O-])c1cnn(/C=N/c2c3c(cc4cnncc24)CCC3)c1

conformer: shape | relative energy (kcal/mol)
- 1: O1-N2-C4-C5 0°; N6-N7-C8-N9 179°; C8-N9-C10-C11 -51° | 0.00
- 2: O1-N2-C4-C5 179°; N6-N7-C8-N9 179°; C8-N9-C10-C11 -65° | 0.67
- 3: O1-N2-C4-C5 -180°; N6-N7-C8-N9 -2°; C8-N9-C10-C11 -53° | 4.87

C#CC/C=C/C(=C)OC

- 1: C2-C3-C4-C5 0°; C4-C5-C6-C7 -180°; C5-C6-O8-C9 180° | 0.00
- 2: C2-C3-C4-C5 121°; C4-C5-C6-C7 178°; C5-C6-O8-C9 179° | 0.83
- 3: C2-C3-C4-C5 0°; C4-C5-C6-C7 -32°; C5-C6-O8-C9 178° | 2.71
- 4: C2-C3-C4-C5 -124°; C4-C5-C6-C7 -34°; C5-C6-O8-C9 178° | 3.17
- 5: C2-C3-C4-C5 -126°; C4-C5-C6-C7 31°; C5-C6-O8-C9 -178° | 3.23

CSC(=O)CCC(=O)S

- 1: C1-S2-C3-O4 1°; S2-C3-C5-C6 -161°; C3-C5-C6-C7 68°; C5-C6-C7-O8 8°; C6-C7-S9-H17 -178° | 0.00
- 2: C1-S2-C3-O4 -1°; S2-C3-C5-C6 166°; C3-C5-C6-C7 -67°; C5-C6-C7-O8 -15°; C6-C7-S9-H17 177° | 0.00
- 3: C1-S2-C3-O4 -1°; S2-C3-C5-C6 166°; C3-C5-C6-C7 -66°; C5-C6-C7-O8 -18°; C6-C7-S9-H17 176° | 0.02
- 4: C1-S2-C3-O4 1°; S2-C3-C5-C6 -165°; C3-C5-C6-C7 -176°; C5-C6-C7-O8 5°; C6-C7-S9-H17 -179° | 0.74
- 5: C1-S2-C3-O4 -1°; S2-C3-C5-C6 159°; C3-C5-C6-C7 -68°; C5-C6-C7-O8 -5°; C6-C7-S9-H17 -2° | 0.81